## Bonds broken and formed, computed (isolated molecules, 298.15 K, bond dissociation enthalpies in kcal/mol, from a machine-learned potential, ±0.5 kcal/mol)

Nc1ccc(C(F)(F)F)o1 + C -> CN + FC(F)(F)c1ccco1
Broken: N-C in Nc1ccc(C(F)(F)F)o1 113.0, C-H in C 104.7
Formed: N-C in CN 84.2, C-H in FC(F)(F)c1ccco1 120.6
ΔH = 217.7 - 204.8 = 12.9 kcal/mol